Conformers of COc1ccc([SiH2]CCc2ccccc2)cc1 (computed, isolated molecules, atoms numbered as in the SMILES, hydrogens last, ±0.4 kJ/mol):

{"conformer": "1", "shape": "C1-O2-C3-C4 -179°; C5-C6-Si7-C8 -47°; C6-Si7-C8-C9 -62°; Si7-C8-C9-C10 71°; C8-C9-C10-C11 -106°", "energy_above_the_lowest_kj_per_mol": 0.00}
{"conformer": "2", "shape": "C1-O2-C3-C4 -180°; C5-C6-Si7-C8 -57°; C6-Si7-C8-C9 -49°; Si7-C8-C9-C10 -58°; C8-C9-C10-C11 -69°", "energy_above_the_lowest_kj_per_mol": 0.51}
{"conformer": "3", "shape": "C1-O2-C3-C4 0°; C5-C6-Si7-C8 117°; C6-Si7-C8-C9 -52°; Si7-C8-C9-C10 -58°; C8-C9-C10-C11 -67°", "energy_above_the_lowest_kj_per_mol": 0.69}
{"conformer": "4", "shape": "C1-O2-C3-C4 -179°; C5-C6-Si7-C8 -115°; C6-Si7-C8-C9 52°; Si7-C8-C9-C10 58°; C8-C9-C10-C11 -112°", "energy_above_the_lowest_kj_per_mol": 1.13}
{"conformer": "5", "shape": "C1-O2-C3-C4 -1°; C5-C6-Si7-C8 -116°; C6-Si7-C8-C9 59°; Si7-C8-C9-C10 -179°; C8-C9-C10-C11 87°", "energy_above_the_lowest_kj_per_mol": 2.92}